Enthalpies of isomers, computed (gas phase, 298.15 K):

C14H23F3NO2P (±0.3 kcal/mol):

isomer	relative enthalpy (kcal/mol)
C[C@H]1[C@H](C=O)C[C@@]2(NOC(F)(F)F)CCCC[C@@]12P(C)C	0.0
C[C@H]1[C@H](C=O)C[C@]2(NOC(F)(F)F)CCCC[C@]12P(C)C	0.7
C[C@H]1[C@H](C=O)C[C@]2(NOC(F)(F)F)CCCC[C@@]12P(C)C	4.6
C[C@H]1[C@@H](C=O)C[C@]2(NOC(F)(F)F)CCCC[C@@]12P(C)C	8.1

C5H7FO3S (±0.2 kcal/mol):

isomer	relative enthalpy (kcal/mol)
C[S@](=O)[C@H]1C(=O)OC[C@@H]1F	0.0
C[S@](=O)[C@@H]1C(=O)OC[C@H]1F	0.7
C[S@](=O)[C@@H]1C(=O)OC[C@@H]1F	2.1
C[S@](=O)[C@H]1C(=O)OC[C@H]1F	3.0

C8H9F (±0.4 kcal/mol):

isomer	relative enthalpy (kcal/mol)
CC#C/C=C\C=C\CF	0.0
CC#CC=C=CCCF	16.7

C4H8OS2 (±0.17 kcal/mol):

isomer	relative enthalpy (kcal/mol)
C[S@](=O)C/C=C\S	0.0
C[S@](=O)C/C=C/S	1.5

C6H9FO (±0.18 kcal/mol):

isomer	relative enthalpy (kcal/mol)
C=C(C)/C=C/[C@H](O)F	0.0
C=C(C)/C=C\[C@H](O)F	3.8

C18H37PSSi2 (±0.3 kcal/mol):

isomer	relative enthalpy (kcal/mol)
C=CC[P@](C)[C@]12[C@H](CCC[C@@H]1[Si](C)(C)C)CS[C@H]2[Si](C)(C)C	0.0
C=CC[P@](C)[C@]12[C@@H](CCC[C@@H]1[Si](C)(C)C)CS[C@@H]2[Si](C)(C)C	0.3
C=CC[P@](C)[C@]12[C@H](CCC[C@H]1[Si](C)(C)C)CS[C@@H]2[Si](C)(C)C	3.2
C=CC[P@](C)[C@]12[C@@H](CCC[C@H]1[Si](C)(C)C)CS[C@@H]2[Si](C)(C)C	11.9

C9H8O (±0.5 kcal/mol):

isomer	relative enthalpy (kcal/mol)
Cc1ccc2ccoc2c1	0.0
C1=CC(c2ccco2)C=C1	34.0
C#CCc1ccc(O)cc1	36.0
C#Cc1ccc(CO)cc1	38.3
OC#CCc1ccccc1	46.9
C#CC[C@H]1C=CC=CC1=O	53.5
COC#Cc1ccccc1	53.8
C#Cc1ccc(C(=C)C)o1	56.2
C#Cc1ccc(C2CC2)o1	68.3
C1=C[C@@H]2[C@H]1[C@H]2c1ccco1	78.2
C#C/C=C/C(=O)CC#CC	86.1
C#C/C=C/OCC(=C)C#C	110.1

C5H11NO (±0.3 kcal/mol):

isomer	relative enthalpy (kcal/mol)
O[C@H]1CCCCN1	0.0
C=CCC[C@H](N)O	13.3
CC(=O)CN(C)C	13.7
C/C(=N\O)C(C)C	30.0
CC(C)[C@H]1C[N@]1O	56.1